# Deprotonation enthalpies, computed (isolated molecules, 298.15 K, ±0.02 eV)

## NCPO

ion formed	atom	deprotonation enthalpy (eV)
NCP[O-]	O	15.237

## NCPS

ion formed	atom	deprotonation enthalpy (eV)
NCP[S-]	S	14.573

## NCPc1ccc(N)cc1

ion formed	atom	deprotonation enthalpy (eV)
[NH-]c1ccc(PCN)cc1	N	15.494

## Nc1ccc(CPC(=O)O)cc1

ion formed	atom	deprotonation enthalpy (eV)
Nc1ccc(CPC(=O)[O-])cc1	O	14.467
[NH-]c1ccc(CPC(=O)O)cc1	N	15.712

## Nc1ccc(CPC(F)F)cc1

ion formed	atom	deprotonation enthalpy (eV)
[NH-]c1ccc(CPC(F)F)cc1	N	15.609

## O=C(O)CCP

ion formed	atom	deprotonation enthalpy (eV)
O=C([O-])CCP	O	14.825
O=C(O)[CH-]CP	C	15.738

## O=C(O)CPCOC(F)(F)F

ion formed	atom	deprotonation enthalpy (eV)
O=C([O-])CPCOC(F)(F)F	O	14.475
O=C(O)[CH-]PCOC(F)(F)F	C	14.984

## O=C(O)CPCOc1ccccc1

ion formed	atom	deprotonation enthalpy (eV)
O=C([O-])CPCOc1ccccc1	O	14.467
O=C(O)[CH-]PCOc1ccccc1	C	15.142